## Geometry, calculated (gas phase, Å, at the energy minimum)

### O=C(/C=C(/O)[N+](=O)[O-])CCCO, C6H9NO5

Rotational constants (GHz): 1.826, 0.523, 0.470

21
C6H9NO5
C -0.3154 0.5239 1.3175
H 0.7768 -1.1553 -0.4051
O 2.4078 0.8466 1.1550
C 0.0680 0.8530 -0.0962
H -1.3743 0.3861 1.4870
H -2.4174 0.5148 -1.3308
O 2.5777 0.5403 3.2995
O -2.2550 -0.3614 -0.9717
C 0.6701 -0.2280 -0.9696
H -1.3570 -2.0805 -1.4842
O -0.1934 1.9504 -0.5341
H 0.8979 0.2111 4.1750
H 1.6675 0.1148 -1.2425
O 0.0973 0.1815 3.6276
C -1.5032 -1.0972 -1.9297
N 1.9380 0.6246 2.2546
H -2.0766 -1.2291 -2.8502
C -0.1639 -0.4507 -2.2294
C 0.4846 0.4328 2.3758
H 0.3854 -1.0883 -2.9240
H -0.3150 0.5106 -2.7245

### O=C(/C=C(/O)[N+](=O)[O-])CCCl, C5H6ClNO4

Rotational constants (GHz): 1.803, 0.447, 0.402

17
C5H6ClNO4
H -3.7624 0.4688 0.0953
C 0.6034 0.6934 0.4893
H 3.2331 0.0299 0.0042
O 1.2226 1.7128 0.2944
H 2.3115 -0.3102 -1.4646
Cl 3.2283 -2.2588 -0.5280
N -1.8954 0.1919 -1.0846
O -3.1567 0.6734 0.8257
C 2.5014 -0.6311 -0.4454
H 1.4208 -1.0406 1.3712
H -0.9060 1.0801 2.0534
O -2.9900 0.0050 -1.6058
C -0.7978 0.7686 1.0230
C 1.2220 -0.6770 0.3591
C -1.9221 0.5612 0.3424
O -0.8193 0.0995 -1.6439
H 0.5065 -1.3666 -0.0858

### O=C(/C=C(/O)[N+](=O)[O-])CCF, C5H6FNO4

Rotational constants (GHz): 1.950, 0.642, 0.597

17
C5H6FNO4
O 0.4112 2.0184 0.7410
C -1.0256 -0.0256 -0.1128
H -0.6869 1.2267 -1.7894
C -0.3142 0.2738 -1.4157
O -2.2257 0.0820 -0.0173
H -0.1627 -0.6260 -3.3748
C -0.2538 -0.6297 1.0201
C -0.6443 -0.8105 -2.4169
H -1.7205 -0.9020 -2.5506
O 1.8079 1.8498 2.3979
O 1.2747 -0.5843 2.8310
H 1.8355 0.1061 3.2192
F -0.1737 -2.0281 -1.9346
C 0.6302 -0.0244 1.8093
N 0.9694 1.3960 1.6252
H 0.7630 0.3395 -1.2786
H -0.4844 -1.6617 1.2471

### O=C(/C=C(\O)[N+](=O)[O-])CCF, C5H6FNO4

Rotational constants (GHz): 2.855, 0.484, 0.446

17
C5H6FNO4
C 1.5538 1.1272 2.1328
N -2.0820 -1.4783 -2.1797
H -0.3664 -1.7568 -0.1718
C -0.4336 -0.7398 -0.5147
C -1.2659 -0.4222 -1.5279
H 2.3450 0.8878 2.8405
H 1.7952 2.0410 1.5956
O -2.7845 -1.1357 -3.1089
O -1.4626 0.7557 -2.0458
H 0.9675 -0.8968 1.7249
F 0.3932 1.3537 2.8567
H -0.8633 1.3582 -1.5213
C 1.3177 -0.0194 1.1827
O 0.2516 1.4940 -0.3200
C 0.3478 0.3318 0.0814
O -1.9757 -2.6080 -1.7268
H 2.2620 -0.2922 0.7024

### O=C(/C=C(\O)[N+](=O)[O-])COc1ccccc1, C10H9NO5

Rotational constants (GHz): 0.798, 0.326, 0.279

25
C10H9NO5
C -0.6315 -1.5134 0.8551
H -2.8428 -1.3265 1.6982
N -1.6540 -3.3557 -0.4075
C 1.0431 2.1650 -2.4751
O -2.6950 -3.9178 -0.6838
C 1.2654 0.9645 0.0258
H 0.3077 -1.7285 0.3788
H -0.8808 2.8248 -1.7999
H 0.8440 -0.0072 3.0937
C -1.7313 -2.2418 0.5720
C 2.3044 0.8477 -0.8959
O -2.9283 -2.0899 1.0628
O 1.4728 0.3294 1.2241
C 0.4360 0.4010 2.1691
O -1.8521 -0.1823 2.3651
C 0.1147 1.6764 -0.2950
H 2.9989 1.3545 -2.8493
C 0.0152 2.2738 -1.5522
H 0.1130 1.4251 2.3614
C 2.1903 1.4477 -2.1387
H 0.9557 2.6298 -3.4458
H -0.7035 1.7798 0.4019
C -0.7793 -0.4304 1.8080
O -0.5475 -3.6129 -0.8552
H 3.1848 0.2868 -0.6179

### O=C(/C=C(\O)[N+](=O)[O-])Cc1ccco1, C8H7NO5

Rotational constants (GHz): 1.182, 0.407, 0.333

21
C8H7NO5
O -3.2338 0.0865 1.2042
O 1.4934 -0.6217 2.1797
C -1.2339 -0.5391 2.1706
C 1.7411 0.5828 0.1388
O -3.2987 -1.0070 3.0832
C 1.1430 0.4220 -1.2081
H 0.2233 -1.1229 3.1026
H 2.7470 0.1689 0.1926
H -1.0299 0.4954 0.3455
C 0.9250 -0.0641 1.2387
C 0.1479 0.4894 -3.2060
C -0.5260 0.0184 1.1676
O 1.0353 -0.8580 -1.6637
H 0.2727 -1.7333 -3.3765
H -0.3280 0.8285 -4.1081
C 0.4280 -0.7939 -2.8801
C 0.6133 1.2861 -2.1095
O -0.7676 -1.1594 3.2171
H 1.8039 1.6492 0.3645
H 0.5618 2.3556 -2.0070
N -2.7179 -0.4833 2.1537